Geometry, computed (gas phase, Å, at the energy minimum)

30
C12H14N2OS
H 0.736 -3.087 1.618
H 2.389 -0.194 -0.296
O 0.130 -1.125 1.947
N -3.254 -0.207 -4.971
C 0.863 1.185 3.007
H 1.575 1.836 3.511
C 1.540 -0.829 -0.051
H -0.632 0.844 -0.090
C -1.455 -0.433 -3.118
C 0.069 3.557 1.886
H 1.894 -1.860 -0.024
H 0.576 0.373 3.675
C -2.450 -0.306 -4.143
C -0.139 -2.450 1.498
C -0.564 0.231 -0.980
H -2.331 1.072 -1.865
C 1.058 -0.381 1.297
H 1.326 -2.210 -2.373
H -0.750 4.223 1.627
C 0.530 -1.485 -2.263
H 0.591 3.253 0.982
H -0.375 -1.978 -4.148
H 0.755 4.078 2.551
N 1.454 0.732 1.764
C -1.525 0.361 -1.974
H -0.472 -2.460 0.462
C 0.473 -0.692 -1.116
H -0.938 -2.815 2.135
C -0.422 -1.361 -3.262
S -0.653 2.128 2.713

Structure: CO/C(Cc1ccc(C#N)cc1)=N\CSC

42
C13H24N2O3
H -2.197 -0.740 0.212
H -2.933 -2.458 3.146
H -3.256 1.651 0.927
N -3.406 -1.566 3.099
C 2.550 0.662 -1.392
H -1.446 -0.094 -1.944
C -0.361 -0.203 -1.881
H 1.970 -1.457 -2.943
N -3.194 0.732 1.347
H -3.882 -1.518 2.206
H -0.455 -1.985 -3.082
H -2.080 -0.429 4.225
C 3.012 -0.696 -0.877
C -1.311 -0.494 2.186
H -0.494 -2.283 -1.353
C -1.967 0.077 0.904
C -2.459 -0.464 3.204
H 2.250 0.567 -2.439
H 3.325 -0.608 0.165
H 4.077 1.745 -0.305
H 1.588 -3.072 -2.354
O 1.024 2.441 -1.365
O -1.161 2.216 0.240
H -0.897 -1.490 2.039
H -0.506 0.163 2.525
H 0.438 -0.520 0.094
H -2.565 1.685 3.164
C 1.459 -2.008 -2.149
H 0.043 0.431 -2.672
C -0.023 -1.672 -2.128
C 3.737 1.620 -1.335
C 0.147 0.334 -0.519
O 2.053 -1.739 -0.888
H 1.689 1.526 0.368
C -3.152 0.830 2.814
C -0.998 1.008 0.203
H 3.891 -0.998 -1.460
C 1.361 1.264 -0.649
H 4.572 1.237 -1.921
H -4.157 0.893 3.225
H 0.258 2.816 -0.911
H 3.457 2.595 -1.722

Structure: C[C@H]1COCCC[C@H](C(=O)[C@H]2C[C@H](N)CN2)[C@@H]1O